# Conformers, calculated (gas phase, atoms numbered as in the SMILES, hydrogens last, machine-learned potential, ±0.1 kcal/mol)

## O/N=C\c1cc(CN[C@]23CCCO[C@@H]2CCC3)c2ncncc2c1

conformer	shape	energy above the lowest (kcal/mol)
1	H25-O1-N2-C3 -180°; N2-C3-C4-C5 180°; C5-C6-C7-N8 9°; C6-C7-N8-C9 -165°; C7-N8-C9-C10 -50°; N8 on C9 axial; C17 on C9 equatorial; C15 on C14 equatorial	0.00
2	H25-O1-N2-C3 -179°; N2-C3-C4-C5 -3°; C5-C6-C7-N8 111°; C6-C7-N8-C9 -175°; C7-N8-C9-C10 -50°; N8 on C9 axial; C17 on C9 equatorial; C15 on C14 equatorial	0.17
3	H25-O1-N2-C3 -180°; N2-C3-C4-C5 1°; C5-C6-C7-N8 7°; C6-C7-N8-C9 -167°; C7-N8-C9-C10 -50°; N8 on C9 axial; C17 on C9 equatorial; C15 on C14 equatorial	0.71
4	H25-O1-N2-C3 -179°; N2-C3-C4-C5 178°; C5-C6-C7-N8 -55°; C6-C7-N8-C9 -80°; C7-N8-C9-C10 -49°; N8 on C9 axial; C17 on C9 equatorial; C15 on C14 equatorial; hydrogen bond N8-H···O13 2.27 Å	0.93
5	H25-O1-N2-C3 180°; N2-C3-C4-C5 3°; C5-C6-C7-N8 -99°; C6-C7-N8-C9 -166°; C7-N8-C9-C10 -52°; N8 on C9 axial; C17 on C9 equatorial; C15 on C14 equatorial	1.08

## O/N=C/c1cc(CO[C@]23CCCC[C@H]2CCNC3)ccn1

conformer	shape	energy above the lowest (kcal/mol)
1	H22-O1-N2-C3 179°; N2-C3-C4-C5 -2°; C5-C6-C7-O8 -16°; C6-C7-O8-C9 160°; C7-O8-C9-C10 -67°; O8 on C9 axial; C18 on C9 equatorial; C15 on C14 axial; O8 on C9 equatorial; C10 on C9 axial; C13 on C14 equatorial	0.00
2	H22-O1-N2-C3 180°; N2-C3-C4-C5 1°; C5-C6-C7-O8 -26°; C6-C7-O8-C9 -97°; C7-O8-C9-C10 -65°; O8 on C9 axial; C18 on C9 equatorial; C15 on C14 axial; O8 on C9 equatorial; C10 on C9 axial; C13 on C14 equatorial	0.58
3	H22-O1-N2-C3 180°; N2-C3-C4-C5 0°; C5-C6-C7-O8 97°; C6-C7-O8-C9 178°; C7-O8-C9-C10 -61°; O8 on C9 axial; C18 on C9 equatorial; C15 on C14 axial; O8 on C9 equatorial; C10 on C9 axial; C13 on C14 equatorial	0.80
4	H22-O1-N2-C3 180°; N2-C3-C4-C5 1°; C5-C6-C7-O8 173°; C6-C7-O8-C9 169°; C7-O8-C9-C10 -80°	5.61

## O/N=C/c1cc(CO[C@]23CCCC[C@@H]2CCNC3)ccn1

conformer	shape	energy above the lowest (kcal/mol)
1	H22-O1-N2-C3 180°; N2-C3-C4-C5 1°; C5-C6-C7-O8 16°; C6-C7-O8-C9 -162°; C7-O8-C9-C10 -52°; O8 on C9 axial; C18 on C9 equatorial; C15 on C14 equatorial; O8 on C9 axial; C10 on C9 equatorial; C13 on C14 equatorial	0.00
2	H22-O1-N2-C3 180°; N2-C3-C4-C5 0°; C5-C6-C7-O8 161°; C6-C7-O8-C9 -174°; C7-O8-C9-C10 -56°; O8 on C9 axial; C18 on C9 equatorial; C15 on C14 equatorial; O8 on C9 axial; C10 on C9 equatorial; C13 on C14 equatorial	0.08
3	H22-O1-N2-C3 -180°; N2-C3-C4-C5 2°; C5-C6-C7-O8 -37°; C6-C7-O8-C9 -104°; C7-O8-C9-C10 -66°; O8 on C9 axial; C18 on C9 equatorial; C15 on C14 equatorial; O8 on C9 axial; C10 on C9 equatorial; C13 on C14 equatorial	0.63
4	H22-O1-N2-C3 -180°; N2-C3-C4-C5 0°; C5-C6-C7-O8 -106°; C6-C7-O8-C9 178°; C7-O8-C9-C10 -58°; O8 on C9 axial; C18 on C9 equatorial; C15 on C14 equatorial; O8 on C9 axial; C10 on C9 equatorial; C13 on C14 equatorial	0.96
5	H22-O1-N2-C3 179°; N2-C3-C4-C5 -2°; C5-C6-C7-O8 -139°; C6-C7-O8-C9 110°; C7-O8-C9-C10 -58°; O8 on C9 axial; C18 on C9 equatorial; C15 on C14 equatorial; O8 on C9 axial; C10 on C9 equatorial; C13 on C14 equatorial	1.14

## O/N=C\c1cc(Cc2nnon2)ccn1

conformer	shape	energy above the lowest (kcal/mol)
1	H16-O1-N2-C3 0°; N2-C3-C4-C5 -179°; C5-C6-C7-C8 -93°; C6-C7-C8-N9 73°; hydrogen bond O1-H···N15 1.75 Å	0.00
2	H16-O1-N2-C3 0°; N2-C3-C4-C5 -179°; C5-C6-C7-C8 -75°; C6-C7-C8-N9 69°; hydrogen bond O1-H···N15 1.75 Å	0.00
3	H16-O1-N2-C3 179°; N2-C3-C4-C5 3°; C5-C6-C7-C8 -105°; C6-C7-C8-N9 -72°	0.60
4	H16-O1-N2-C3 180°; N2-C3-C4-C5 1°; C5-C6-C7-C8 -90°; C6-C7-C8-N9 -69°	0.60
5	H16-O1-N2-C3 -178°; N2-C3-C4-C5 160°; C5-C6-C7-C8 92°; C6-C7-C8-N9 -68°	5.59